**Calculated conformers of CC(=O)/C=C/C=C/C=C\Br (gas phase, atoms numbered as in the SMILES, hydrogens last, machine-learned potential, ±0.4 kJ/mol)**

conformer,shape,ΔE (kJ/mol)
1,C1-C2-C4-C5 0°; C4-C5-C6-C7 180°; C6-C7-C8-C9 180°,0.0
2,C1-C2-C4-C5 178°; C4-C5-C6-C7 179°; C6-C7-C8-C9 179°,1.7
3,C1-C2-C4-C5 0°; C4-C5-C6-C7 -21°; C6-C7-C8-C9 -180°,13.8
4,C1-C2-C4-C5 -178°; C4-C5-C6-C7 23°; C6-C7-C8-C9 -180°,14.3
5,C1-C2-C4-C5 0°; C4-C5-C6-C7 179°; C6-C7-C8-C9 -19°,17.2